**Calculated conformers (gas phase, atoms numbered as in the SMILES, hydrogens last, machine-learned potential, ±0.1 kcal/mol)**

**CC(C)(C)N(Cl)C(=O)O**

conformer: shape, energy above the lowest (kcal/mol)
1: C1-C2-N5-Cl6 -37°; C2-N5-C7-O8 -13°; N5-C7-O9-H19 177°, 0.00
2: C1-C2-N5-Cl6 -120°; C2-N5-C7-O8 179°; N5-C7-O9-H19 -180°, 2.70

**CC(C)(C)N(OC(F)(F)F)C(=O)O**

1: C1-C2-N5-O6 -163°; C2-N5-O6-C7 123°; N5-O6-C7-F8 -64°; C2-N5-C11-O12 -38°; N5-C11-O13-H23 175°, 0.00
2: C1-C2-N5-O6 165°; C2-N5-O6-C7 -124°; N5-O6-C7-F8 -63°; C2-N5-C11-O12 51°; N5-C11-O13-H23 7°; hydrogen bond O13-H···O6 1.92 Å, 1.74

**CC(C)(C)N(Oc1ccccc1)C(=O)O**

1: C1-C2-N5-O6 43°; C2-N5-O6-C7 -113°; N5-O6-C7-C8 -6°; C2-N5-C13-O14 22°; N5-C13-O15-H30 -176°, 0.00
2: C1-C2-N5-O6 -76°; C2-N5-O6-C7 -108°; N5-O6-C7-C8 168°; C2-N5-C13-O14 34°; N5-C13-O15-H30 11°, 0.68
3: C1-C2-N5-O6 42°; C2-N5-O6-C7 -117°; N5-O6-C7-C8 179°; C2-N5-C13-O14 -154°; N5-C13-O15-H30 175°, 2.36

**CC(C)(C)N([SiH3])C(=O)O**

1: C1-C2-N5-Si6 -1°; C2-N5-C7-O8 0°; N5-C7-O9-H22 -180°, 0.00
2: C1-C2-N5-Si6 -117°; C2-N5-C7-O8 180°; N5-C7-O9-H22 180°, 0.12